**Computed geometry of OCCCOB(O)O, C3H9BO4 (gas phase, Å, at the energy minimum)**

Rotational constants (GHz): 3.270, 1.406, 1.129

17
C3H9BO4
O 1.9889 0.1020 -0.1601
C 1.2350 -0.4989 0.8991
C 0.2578 0.5330 1.4155
C -0.6565 1.0955 0.3420
O -1.4985 0.1003 -0.2169
B -1.2073 -0.5157 -1.4130
O -2.1810 -1.2870 -1.9793
O -0.0244 -0.4251 -2.0728
H 2.6883 -0.5019 -0.4168
H 0.7019 -1.3767 0.5253
H 1.9022 -0.8163 1.7012
H -0.3465 0.0767 2.2006
H 0.8129 1.3616 1.8590
H -0.0691 1.5833 -0.4376
H -1.3078 1.8485 0.7828
H -2.9911 -1.2394 -1.4718
H 0.6953 -0.0400 -1.5572